Calculated conformers of CS/C=C/C=C\C=C/c1ccc(C(F)(F)F)cc1 (isolated molecules, atoms numbered as in the SMILES, hydrogens last, from a machine-learned potential, ±0.004 eV)

conformer	shape	ΔE (eV)
1	C1-S2-C3-C4 3°; C3-C4-C5-C6 171°; C5-C6-C7-C8 -45°; C7-C8-C9-C10 158°; C11-C12-C13-F14 -160°	0.000
2	C1-S2-C3-C4 -162°; C3-C4-C5-C6 178°; C5-C6-C7-C8 174°; C7-C8-C9-C10 -39°; C11-C12-C13-F14 -119°	0.034
3	C1-S2-C3-C4 -165°; C3-C4-C5-C6 -179°; C5-C6-C7-C8 -173°; C7-C8-C9-C10 -144°; C11-C12-C13-F14 -138°	0.034
4	C1-S2-C3-C4 153°; C3-C4-C5-C6 167°; C5-C6-C7-C8 -48°; C7-C8-C9-C10 135°; C11-C12-C13-F14 25°	0.106
5	C1-S2-C3-C4 -166°; C3-C4-C5-C6 165°; C5-C6-C7-C8 -46°; C7-C8-C9-C10 137°; C11-C12-C13-F14 -137°	0.129